Calculated electron affinities of radicals (isolated molecules, 298.15 K, ±0.02 eV)

| radical | anion | electron affinity (eV) |
| --- | --- | --- |
| O=C1[CH]C(CO)CCN1CO | O=C1[CH-]C(CO)CCN1CO | 1.923 |
| [O]CC1CCN(CO)C(=O)C1 | O=C1CC(C[O-])CCN1CO | 2.379 |
| [O]CN1CCC(CO)CC1=O | O=C1CC(CO)CCN1C[O-] | 2.476 |
| [C]#CCCC#C | [C-]#CCCC#C | 3.044 |
| [NH]Cc1cc(S)no1 | [NH-]Cc1cc(S)no1 | 1.399 |
| NCc1cc([S])no1 | NCc1cc([S-])no1 | 2.800 |
| CCC[N]C(=O)CO | CCC[N-]C(=O)CO | 3.053 |
| CCCNC(=O)[CH]O | CCCNC(=O)[CH-]O | 1.017 |
| CCCNC(=O)C[O] | CCCNC(=O)C[O-] | 2.566 |